**Enthalpies of isomers of C6H9Cl, calculated (isolated molecules, 298.15 K, ±0.17 kcal/mol)**

isomer	relative enthalpy (kcal/mol)
C=C[C@@H]1CC[C@@H]1Cl	1.6
C=C[C@@H]1CC[C@H]1Cl	0.0